Bond lengths and angles, calculated (isolated molecules, atoms numbered as in the SMILES, hydrogens last)

C(/C=C/c1ccccc1)=N/c1ccccc1

| bond | length (Å) |
| --- | --- |
| C1-C2 | 1.456 |
| C2=C3 | 1.345 |
| C3-C4 | 1.462 |
| C4:C5 | 1.401 |
| C5:C6 | 1.386 |
| C6:C7 | 1.394 |
| C7:C8 | 1.389 |
| C8:C9 | 1.390 |
| C1=N10 | 1.280 |
| N10-C11 | 1.410 |
| C11:C12 | 1.396 |
| C12:C13 | 1.390 |
| C13:C14 | 1.390 |
| C14:C15 | 1.392 |
| C15:C16 | 1.389 |
| C9:C4 | 1.398 |
| C16:C11 | 1.395 |

| angle | value (degrees) |
| --- | --- |
| C2-C1-N10 | 127.8 |
| C1-C2-C3 | 120.5 |
| C2-C3-C4 | 126.7 |
| C3-C4-C5 | 122.7 |
| C3-C4-C9 | 118.8 |
| C5-C4-C9 | 118.5 |
| C4-C5-C6 | 120.6 |
| C5-C6-C7 | 120.4 |
| C6-C7-C8 | 119.7 |
| C7-C8-C9 | 119.9 |
| C8-C9-C4 | 121.0 |
| C1-N10-C11 | 119.6 |
| N10-C11-C12 | 121.3 |
| N10-C11-C16 | 119.1 |

C(=C\c1ccccc1)/C=N/c1ccccc1

| bond | length (Å) |
| --- | --- |
| C1=C2 | 1.345 |
| C2-C3 | 1.462 |
| C3:C4 | 1.401 |
| C4:C5 | 1.386 |
| C5:C6 | 1.393 |
| C6:C7 | 1.389 |
| C7:C8 | 1.390 |
| C1-C9 | 1.447 |
| C9=N10 | 1.280 |
| N10-C11 | 1.409 |
| C11:C12 | 1.396 |
| C12:C13 | 1.388 |
| C13:C14 | 1.392 |
| C14:C15 | 1.390 |
| C15:C16 | 1.390 |
| C8:C3 | 1.398 |
| C16:C11 | 1.397 |

| angle | value (degrees) |
| --- | --- |
| C2-C1-C9 | 121.5 |
| C1-C2-C3 | 126.8 |
| C2-C3-C4 | 122.8 |
| C2-C3-C8 | 118.8 |
| C4-C3-C8 | 118.4 |
| C3-C4-C5 | 120.6 |
| C4-C5-C6 | 120.4 |
| C5-C6-C7 | 119.6 |
| C6-C7-C8 | 120.0 |
| C7-C8-C3 | 121.0 |
| C1-C9-N10 | 121.1 |
| C9-N10-C11 | 117.9 |
| N10-C11-C12 | 117.9 |
| N10-C11-C16 | 122.6 |

O/N=C\c1cc(B(O)O)nnn1

| bond | length (Å) |
| --- | --- |
| O1-N2 | 1.355 |
| N2=C3 | 1.291 |
| C3-C4 | 1.459 |
| C4:C5 | 1.392 |
| C5:C6 | 1.378 |
| C6-B7 | 1.581 |
| B7-O8 | 1.354 |
| B7-O9 | 1.349 |
| C6:N10 | 1.354 |
| N10:N11 | 1.310 |
| N11:N12 | 1.323 |
| N12:C4 | 1.343 |

| angle | value (degrees) |
| --- | --- |
| O1-N2-C3 | 118.8 |
| N2-C3-C4 | 129.3 |
| C3-C4-C5 | 121.5 |
| C3-C4-N12 | 118.4 |
| C5-C4-N12 | 120.2 |
| C4-C5-C6 | 116.5 |
| C5-C6-B7 | 125.1 |
| C5-C6-N10 | 120.6 |
| B7-C6-N10 | 114.3 |
| C6-B7-O8 | 117.6 |
| C6-B7-O9 | 119.8 |
| O8-B7-O9 | 122.5 |
| C6-N10-N11 | 120.9 |
| N10-N11-N12 | 120.8 |

NC1(N)C[C@H](Br)C[C@H]([C@H](Cl)Oc2cccnc2)SCO1

| bond | length (Å) |
| --- | --- |
| N1-C2 | 1.421 |
| C2-N3 | 1.445 |
| C2-C4 | 1.539 |
| C4-C5 | 1.528 |
| C5-Br6 | 1.967 |
| C5-C7 | 1.524 |
| C7-C8 | 1.529 |
| C8-C9 | 1.519 |
| C9-Cl10 | 1.813 |
| C9-O11 | 1.383 |
| O11-C12 | 1.372 |
| C12:C13 | 1.385 |
| C13:C14 | 1.392 |
| C14:C15 | 1.385 |
| C15:N16 | 1.338 |
| N16:C17 | 1.327 |
| C8-S18 | 1.826 |
| S18-C19 | 1.821 |
| C19-O20 | 1.390 |
| O20-C2 | 1.450 |
| C17:C12 | 1.395 |

| angle | value (degrees) |
| --- | --- |
| N1-C2-N3 | 107.0 |
| N1-C2-C4 | 108.1 |
| N1-C2-O20 | 115.9 |
| N3-C2-C4 | 114.3 |
| N3-C2-O20 | 101.1 |
| C4-C2-O20 | 110.5 |
| C2-C4-C5 | 113.5 |
| C4-C5-Br6 | 109.2 |
| C4-C5-C7 | 115.8 |
| Br6-C5-C7 | 106.6 |
| C5-C7-C8 | 114.4 |
| C7-C8-C9 | 112.2 |
| C7-C8-S18 | 114.0 |
| C9-C8-S18 | 106.1 |

NC1(N)C[C@H](Br)C[C@H]([C@@H](Cl)Oc2cccnc2)SCO1

| bond | length (Å) |
| --- | --- |
| N1-C2 | 1.444 |
| C2-N3 | 1.441 |
| C2-C4 | 1.543 |
| C4-C5 | 1.524 |
| C5-Br6 | 1.977 |
| C5-C7 | 1.522 |
| C7-C8 | 1.525 |
| C8-C9 | 1.527 |
| C9-Cl10 | 1.809 |
| C9-O11 | 1.384 |
| O11-C12 | 1.370 |
| C12:C13 | 1.389 |
| C13:C14 | 1.383 |
| C14:C15 | 1.392 |
| C15:N16 | 1.331 |
| N16:C17 | 1.337 |
| C8-S18 | 1.828 |
| S18-C19 | 1.820 |
| C19-O20 | 1.402 |
| O20-C2 | 1.437 |
| C17:C12 | 1.391 |

| angle | value (degrees) |
| --- | --- |
| N1-C2-N3 | 112.1 |
| N1-C2-C4 | 106.7 |
| N1-C2-O20 | 105.4 |
| N3-C2-C4 | 113.4 |
| N3-C2-O20 | 107.4 |
| C4-C2-O20 | 111.6 |
| C2-C4-C5 | 120.9 |
| C4-C5-Br6 | 109.3 |
| C4-C5-C7 | 120.5 |
| Br6-C5-C7 | 107.0 |
| C5-C7-C8 | 114.1 |
| C7-C8-C9 | 112.5 |
| C7-C8-S18 | 115.9 |
| C9-C8-S18 | 107.0 |

NC1(N)C[C@H](Br)C[C@@H]([C@H](Cl)Oc2cccnc2)SCO1

| bond | length (Å) |
| --- | --- |
| N1-C2 | 1.445 |
| C2-N3 | 1.442 |
| C2-C4 | 1.533 |
| C4-C5 | 1.519 |
| C5-Br6 | 1.971 |
| C5-C7 | 1.520 |
| C7-C8 | 1.542 |
| C8-C9 | 1.517 |
| C9-Cl10 | 1.801 |
| C9-O11 | 1.386 |
| O11-C12 | 1.371 |
| C12:C13 | 1.386 |
| C13:C14 | 1.392 |
| C14:C15 | 1.385 |
| C15:N16 | 1.339 |
| N16:C17 | 1.327 |
| C8-S18 | 1.818 |
| S18-C19 | 1.802 |
| C19-O20 | 1.418 |
| O20-C2 | 1.428 |
| C17:C12 | 1.396 |

| angle | value (degrees) |
| --- | --- |
| N1-C2-N3 | 112.2 |
| N1-C2-C4 | 107.3 |
| N1-C2-O20 | 107.4 |
| N3-C2-C4 | 109.4 |
| N3-C2-O20 | 107.0 |
| C4-C2-O20 | 113.5 |
| C2-C4-C5 | 115.5 |
| C4-C5-Br6 | 106.9 |
| C4-C5-C7 | 116.6 |
| Br6-C5-C7 | 108.5 |
| C5-C7-C8 | 113.6 |
| C7-C8-C9 | 109.6 |
| C7-C8-S18 | 112.9 |
| C9-C8-S18 | 110.2 |